Deprotonation enthalpies, computed (isolated molecules, 298.15 K, from a machine-learned potential, ±1.8 kJ/mol)

CC(=O)CCCN:

ion formed	atom	deprotonation enthalpy (kJ/mol)
[CH2-]C(=O)CCCN	C	1523.3
CC(=O)[CH-]CCN	C	1526.5

CC(=O)CCCS(C)=O:

ion formed	atom	deprotonation enthalpy (kJ/mol)
CC(=O)[CH-]CCS(C)=O	C	1482.4
[CH2-]C(=O)CCCS(C)=O	C	1501.1
[CH2-]S(=O)CCCC(C)=O	C	1550.1
CC(=O)CC[CH-]S(C)=O	C	1560.1

CC(=O)CCF:

ion formed	atom	deprotonation enthalpy (kJ/mol)
CC(=O)[CH-]CF	C	1494.5
[CH2-]C(=O)CCF	C	1513.0

CC(=O)CCO:

ion formed	atom	deprotonation enthalpy (kJ/mol)
[CH2-]C(=O)CCO	C	1495.7
CC(=O)[CH-]CO	C	1501.9
CC(=O)CC[O-]	O	1537.7

CC(=O)CCOC(C)=O:

ion formed	atom	deprotonation enthalpy (kJ/mol)
CC(=O)[CH-]COC(C)=O	C	1492.6
[CH2-]C(=O)CCOC(C)=O	C	1517.9
[CH2-]C(=O)OCCC(C)=O	C	1524.1

CC(=O)CCS:

ion formed	atom	deprotonation enthalpy (kJ/mol)
CC(=O)CC[S-]	S	1457.0
CC(=O)[CH-]CS	C	1497.6
[CH2-]C(=O)CCS	C	1515.5

CC(=O)CC[SiH3]:

ion formed	atom	deprotonation enthalpy (kJ/mol)
CC(=O)[CH-]C[SiH3]	C	1511.6
[CH2-]C(=O)CC[SiH3]	C	1524.6

CC(=O)NCCCC#N:

ion formed	atom	deprotonation enthalpy (kJ/mol)
CC(=O)[N-]CCCC#N	N	1465.5
CC(=O)NCC[CH-]C#N	C	1520.2
[CH2-]C(=O)NCCCC#N	C	1547.2